**Conformers, calculated (gas phase, atoms numbered as in the SMILES, hydrogens last, ±0.1 kcal/mol)**

C/C(=N/c1ccc(Oc2n[nH]c(N)n2)cc1)[C@@]1(NN)CC[C@@H]1N

conformer,shape,ΔE (kcal/mol)
1,C2-N3-C4-C5 97°; C6-C7-O8-C9 -107°; C7-O8-C9-N10 4°; N11-C12-N13-H30 -41°; C1-C2-C17-N18 -69°; hydrogen bond N19-H···N23 2.21 Å,0.00
2,C2-N3-C4-C5 91°; C6-C7-O8-C9 -100°; C7-O8-C9-N10 3°; N11-C12-N13-H30 170°; C1-C2-C17-N18 110°,0.31
3,C2-N3-C4-C5 -72°; C6-C7-O8-C9 87°; C7-O8-C9-N10 1°; N11-C12-N13-H30 -170°; C1-C2-C17-N18 126°,1.89
4,C2-N3-C4-C5 116°; C6-C7-O8-C9 10°; C7-O8-C9-N10 175°; N11-C12-N13-H30 41°; C1-C2-C17-N18 130°,2.61
5,C2-N3-C4-C5 -108°; C6-C7-O8-C9 -43°; C7-O8-C9-N10 151°; N11-C12-N13-H30 41°; C1-C2-C17-N18 63°,3.27

C/C(=N/c1ccc(Oc2n[nH]c(N)n2)cc1)[C@@]1(NN)CC[C@H]1N

conformer,shape,ΔE (kcal/mol)
1,C2-N3-C4-C5 99°; C6-C7-O8-C9 144°; C7-O8-C9-N10 142°; N11-C12-N13-H30 -171°; C1-C2-C17-N18 -121°,0.00
2,C2-N3-C4-C5 73°; C6-C7-O8-C9 152°; C7-O8-C9-N10 139°; N11-C12-N13-H30 40°; C1-C2-C17-N18 53°,1.37
3,C2-N3-C4-C5 88°; C6-C7-O8-C9 -51°; C7-O8-C9-N10 155°; N11-C12-N13-H30 41°; C1-C2-C17-N18 102°,1.98
4,C2-N3-C4-C5 80°; C6-C7-O8-C9 -47°; C7-O8-C9-N10 153°; N11-C12-N13-H30 -171°; C1-C2-C17-N18 47°,3.12
5,C2-N3-C4-C5 -96°; C6-C7-O8-C9 -69°; C7-O8-C9-N10 -2°; N11-C12-N13-H30 -42°; C1-C2-C17-N18 47°,3.30